Isomers of C8H13NO3, computed (isolated molecules, 298.15 K, from a machine-learned potential, ±0.01 eV)

isomer	relative enthalpy (eV)
CCCC(=O)/C=C(\O)NC(C)=O	0.062
CCCC(=O)/C=C(/O)NC(C)=O	0.000